# Computed bond dissociation enthalpy by substituent (isolated molecules, 298.15 K, ±0.03 eV)

substituent: molecule | product | bond dissociation enthalpy (eV)
isopropyl: CSC(NC(=O)c1ccccc1)C(C)C | CSC(NC(=O)c1c[c]ccc1)C(C)C + [H] | 4.895
formyl: CSC(C=O)NC(=O)c1ccccc1 | CSC(C=O)NC(=O)c1c[c]ccc1 + [H] | 4.898
tert-butyl: CSC(NC(=O)c1ccccc1)C(C)(C)C | CSC(NC(=O)c1c[c]ccc1)C(C)(C)C + [H] | 4.889
trifluoromethyl: CSC(NC(=O)c1ccccc1)C(F)(F)F | CSC(NC(=O)c1c[c]ccc1)C(F)(F)F + [H] | 4.905
ethynyl: C#CC(NC(=O)c1ccccc1)SC | C#CC(NC(=O)c1c[c]ccc1)SC + [H] | 4.895
fluoro: CSC(F)NC(=O)c1ccccc1 | CSC(F)NC(=O)c1c[c]ccc1 + [H] | 4.903
mercapto: CSC(S)NC(=O)c1ccccc1 | CSC(S)NC(=O)c1c[c]ccc1 + [H] | 4.900
methyl: CSC(C)NC(=O)c1ccccc1 | CSC(C)NC(=O)c1c[c]ccc1 + [H] | 4.891
acetyl: CSC(NC(=O)c1ccccc1)C(C)=O | CSC(NC(=O)c1c[c]ccc1)C(C)=O + [H] | 4.896
methylthio: CSC(NC(=O)c1ccccc1)SC | CSC(NC(=O)c1c[c]ccc1)SC + [H] | 4.899
acetamido: CSC(NC(C)=O)NC(=O)c1ccccc1 | CSC(NC(C)=O)NC(=O)c1c[c]ccc1 + [H] | 4.889
acetoxy: CSC(NC(=O)c1ccccc1)OC(C)=O | CSC(NC(=O)c1c[c]ccc1)OC(C)=O + [H] | 4.893
chloro: CSC(Cl)NC(=O)c1ccccc1 | CSC(Cl)NC(=O)c1c[c]ccc1 + [H] | 4.903
methoxycarbonyl: COC(=O)C(NC(=O)c1ccccc1)SC | COC(=O)C(NC(=O)c1c[c]ccc1)SC + [H] | 4.902
bromo: CSC(Br)NC(=O)c1ccccc1 | CSC(Br)NC(=O)c1c[c]ccc1 + [H] | 4.900
vinyl: C=CC(NC(=O)c1ccccc1)SC | C=CC(NC(=O)c1c[c]ccc1)SC + [H] | 4.898
hydroxy: CSC(O)NC(=O)c1ccccc1 | CSC(O)NC(=O)c1c[c]ccc1 + [H] | 4.899
aminomethyl: CSC(CN)NC(=O)c1ccccc1 | CSC(CN)NC(=O)c1c[c]ccc1 + [H] | 4.896
amino: CSC(N)NC(=O)c1ccccc1 | CSC(N)NC(=O)c1c[c]ccc1 + [H] | 4.892
methoxy: COC(NC(=O)c1ccccc1)SC | COC(NC(=O)c1c[c]ccc1)SC + [H] | 4.894
cyano: CSC(C#N)NC(=O)c1ccccc1 | CSC(C#N)NC(=O)c1c[c]ccc1 + [H] | 4.902
carbamoyl: CSC(NC(=O)c1ccccc1)C(N)=O | CSC(NC(=O)c1c[c]ccc1)C(N)=O + [H] | 4.895
dimethylamino: CSC(NC(=O)c1ccccc1)N(C)C | CSC(NC(=O)c1c[c]ccc1)N(C)C + [H] | 4.890
carboxy: CSC(NC(=O)c1ccccc1)C(=O)O | CSC(NC(=O)c1c[c]ccc1)C(=O)O + [H] | 4.929
H: CSCNC(=O)c1ccccc1 | CSCNC(=O)c1c[c]ccc1 + [H] | 4.892
cyclopropyl: CSC(NC(=O)c1ccccc1)C1CC1 | CSC(NC(=O)c1c[c]ccc1)C1CC1 + [H] | 4.890
ethyl: CCC(NC(=O)c1ccccc1)SC | CCC(NC(=O)c1c[c]ccc1)SC + [H] | 4.895
hydroxymethyl: CSC(CO)NC(=O)c1ccccc1 | CSC(CO)NC(=O)c1c[c]ccc1 + [H] | 4.897
methylsulfonyl: CSC(NC(=O)c1ccccc1)S(C)(=O)=O | CSC(NC(=O)c1c[c]ccc1)S(C)(=O)=O + [H] | 4.908
nitro: CSC(NC(=O)c1ccccc1)[N+](=O)[O-] | CSC(NC(=O)c1c[c]ccc1)[N+](=O)[O-] + [H] | 4.905
phenyl: CSC(NC(=O)c1ccccc1)c1ccccc1 | CSC(NC(=O)c1c[c]ccc1)c1ccccc1 + [H] | 4.890